# Conformers (computed, gas phase, atoms numbered as in the SMILES, hydrogens last, ±0.004 eV)

## CC(=O)c1cccc(C)c1S

{"conformer": "1", "shape": "C1-C2-C4-C5 0°; C8-C10-S11-H21 -180°", "relative_energy_ev": 0.000}
{"conformer": "2", "shape": "C1-C2-C4-C5 -128°; C8-C10-S11-H21 41°", "relative_energy_ev": 0.204}

## CC(=O)c1cccc(C2CC2)c1N

{"conformer": "1", "shape": "C1-C2-C4-C5 1°; C7-C8-C9-C10 36°; C8-C12-N13-H25 171°; hydrogen bond N13-H···O3 1.88 Å", "relative_energy_ev": 0.000}
{"conformer": "2", "shape": "C1-C2-C4-C5 -2°; C7-C8-C9-C10 144°; C8-C12-N13-H25 -20°; hydrogen bond N13-H···O3 1.82 Å", "relative_energy_ev": 0.236}
{"conformer": "3", "shape": "C1-C2-C4-C5 152°; C7-C8-C9-C10 33°; C8-C12-N13-H25 154°", "relative_energy_ev": 0.309}

## CC(=O)c1cccc(C=O)c1Cl

{"conformer": "1", "shape": "C1-C2-C4-C5 -140°; C7-C8-C9-O10 1°", "relative_energy_ev": 0.000}
{"conformer": "2", "shape": "C1-C2-C4-C5 136°; C7-C8-C9-O10 -177°", "relative_energy_ev": 0.112}

## CC(C)(C)c1c(C=O)cccc1C(F)(F)F

{"conformer": "1", "shape": "C1-C2-C5-C6 149°; C5-C6-C7-O8 -156°; C11-C12-C13-F14 141°", "relative_energy_ev": 0.000}
{"conformer": "2", "shape": "C1-C2-C5-C6 92°; C5-C6-C7-O8 -33°; C11-C12-C13-F14 -145°", "relative_energy_ev": 0.064}
{"conformer": "3", "shape": "C1-C2-C5-C6 134°; C5-C6-C7-O8 144°; C11-C12-C13-F14 127°", "relative_energy_ev": 0.129}

## CC(C)(C)c1cccc(CN)c1S

{"conformer": "1", "shape": "C1-C2-C5-C6 122°; C8-C9-C10-N11 110°; C9-C10-N11-H28 -177°; C9-C12-S13-H30 34°", "relative_energy_ev": 0.000}
{"conformer": "2", "shape": "C1-C2-C5-C6 4°; C8-C9-C10-N11 -109°; C9-C10-N11-H28 59°; C9-C12-S13-H30 33°", "relative_energy_ev": 0.113}
{"conformer": "3", "shape": "C1-C2-C5-C6 121°; C8-C9-C10-N11 -7°; C9-C10-N11-H28 -57°; C9-C12-S13-H30 36°", "relative_energy_ev": 0.146}
{"conformer": "4", "shape": "C1-C2-C5-C6 118°; C8-C9-C10-N11 100°; C9-C10-N11-H28 68°; C9-C12-S13-H30 88°", "relative_energy_ev": 0.187}

## CC(C)c1c(O)cccc1O

{"conformer": "1", "shape": "C1-C2-C4-C5 -63°; C4-C5-O6-H19 180°; C9-C10-O11-H23 0°", "relative_energy_ev": 0.000}
{"conformer": "2", "shape": "C1-C2-C4-C5 -65°; C4-C5-O6-H19 -179°; C9-C10-O11-H23 180°", "relative_energy_ev": 0.035}
{"conformer": "3", "shape": "C1-C2-C4-C5 115°; C4-C5-O6-H19 -1°; C9-C10-O11-H23 -179°", "relative_energy_ev": 0.139}